# Isomers (computed, gas phase, 298.15 K)

## C5H11ClFP (±0.4 kcal/mol)

isomer	enthalpy above the lowest of these (kcal/mol)
CP(C)CC[C@H](F)Cl	0.0
CP(C)C[C@H](F)CCl	0.2
CP(C)[C@H](F)CCCl	1.9

## C8H7BrN2O4 (±0.7 kcal/mol)

isomer	enthalpy above the lowest of these (kcal/mol)
O=C(O)[C@H](NBr)c1ccc([N+](=O)[O-])cc1	23.1
O=[N+]([O-])c1ccc(C[C@H](Br)[N+](=O)[O-])cc1	75.8
O=C(O)[C@H](Br)Nc1ccc([N+](=O)[O-])cc1	0.0

## C7H11FO2S (±0.2 kcal/mol)

isomer	enthalpy above the lowest of these (kcal/mol)
CS(=O)(=O)[C@H]1C=CCC[C@H]1F	0.2
CS(=O)(=O)[C@H]1C=CCC[C@@H]1F	0.0

## C3H6O2S (±0.3 kcal/mol)

isomer	enthalpy above the lowest of these (kcal/mol)
SC1COOC1	84.8
O=CCSCO	28.2
O=C(O)CCS	0.0
OCCC(O)=S	18.3
CSCOC=O	18.8
CC(=O)OCS	8.4

## C6H11NO2 (±0.4 kcal/mol)

isomer	enthalpy above the lowest of these (kcal/mol)
C=CC[C@H](CCO)N=O	73.1
CC(C)C[C@H](C=O)N=O	61.8
C=CCC[C@H](CO)N=O	73.5
CCN(C=O)CC(C)=O	0.9
C=CCNCC(=O)OC	21.4
C=C(C)C[C@H](CO)N=O	69.9
C=C(C)[C@H](CCO)N=O	70.2
O=CN(CO)CC1CC1	22.5
C=CCN(C=O)CCO	19.8
CC(=O)CCN(C)C=O	0.0
O=N[C@H](O)CC1CCC1	70.8
C=CCN(C=O)COC	27.0

## C16H30N2O3S3 (±0.3 kcal/mol)

isomer	enthalpy above the lowest of these (kcal/mol)
CO[C@H]1CSCCC[C@H]1S(=O)(=O)N[C@]12CCCS[C@@H]1[C@@H](N)CCC2	0.0
CO[C@H]1CSCCC[C@H]1S(=O)(=O)N[C@]12CCCS[C@@H]1[C@H](N)CCC2	7.1
CO[C@H]1CSCCC[C@H]1S(=O)(=O)N[C@@]12CCCS[C@@H]1[C@H](N)CCC2	3.6
CO[C@H]1CSCCC[C@H]1S(=O)(=O)N[C@]12CCCS[C@H]1[C@H](N)CCC2	2.7

## C6H8O2S (±0.4 kcal/mol)

isomer	enthalpy above the lowest of these (kcal/mol)
C#C/C=C(/O)C[S@](C)=O	47.9
C=C/C=C(\C=O)[S@](C)=O	34.5
C#CCC(=O)OCSC	27.9
OCSCc1ccco1	7.8
C#CCC(=O)[C@H](O)SC	33.3
COC(=O)[C@H]1C=C(S)C1	16.8
O=C(S)C(=O)C1CCC1	7.7
OCCc1ccc(O)s1	0.0
C=CCC(=S)CC(=O)O	0.7
COC(=O)C=C=CSC	22.7
CC#C[C@H](O)C(=O)CS	31.5
COC(=O)[C@H]1[C@@H]2[C@H](S)[C@H]12	34.7

## C3H6N2O2Si (±0.4 kcal/mol)

isomer	enthalpy above the lowest of these (kcal/mol)
O=C1NC(=O)[C@H]([SiH3])N1	0.0
O=[N+]([O-])/N=C/C=C/[SiH3]	124.1
N#CC[SiH2]C[N+](=O)[O-]	83.8
N#CCO[SiH2]C(N)=O	5.1